## Computed tautomeric equilibria (isolated molecules, 298.15 K, from a machine-learned potential, ±0.02 eV)

tautomer A	tautomer B	ΔH (A to B) (eV)	ΔG (A to B) (eV)
N#CCNC(=O)C(N)C1CC1	N#CCNC(O)C(=N)C1CC1	0.813	0.822
N#CCNC(=O)C(N)C1CC1	N#CCNC(O)C(N)=C1CC1	1.435	1.439
N#CCNC(=O)C(N)C1CC1	N#CCNC(O)=C(N)C1CC1	0.881	0.903
N#CCNC(=O)C(N)C1CC1	N#CCN=C(O)C(N)C1CC1	0.490	0.505
N#CCNC(=O)C(N)C=O	N#CCN=C(O)C(N)=CO	0.738	0.739
N#CCNC(=O)C(N)C=O	N#CCN=C(O)C(=N)CO	0.582	0.583
N#CCNC(=O)C(N)C=O	N#CCN=C(O)C(N)C=O	0.503	0.514
N#CCNC(=O)C(N)C=O	N#CCNC(O)C(=N)C=O	1.063	1.083